Bond strengths, computed (gas phase, 298.15 K, ±0.4 kcal/mol):

CSc1nc(Br)ns1

bond	radicals formed	bond dissociation enthalpy (kcal/mol)
C-S	methyl radical ([CH3]) + [S]c1nc(Br)ns1	73.1
C-Br	CSc1n[c]ns1 + bromine atom ([Br])	80.0
C-S	C[S] + Brc1n[c]sn1	90.3
C-H	[CH2]Sc1nc(Br)ns1 + hydrogen atom ([H])	96.3

FCNCCl

bond	radicals formed	bond dissociation enthalpy (kcal/mol)
C-Cl	[CH2]NCF + chlorine atom ([Cl])	79.8
C-N	[NH]CF + [CH2]Cl	85.6
C-N	[CH2]F + [NH]CCl	92.3
C-H	FCN[CH]Cl + hydrogen atom ([H])	95.5
C-H	F[CH]NCCl + hydrogen atom ([H])	99.7
N-H	FC[N]CCl + hydrogen atom ([H])	101.5
C-F	fluorine atom ([F]) + [CH2]NCCl	110.3